# Conformers, computed (gas phase, atoms numbered as in the SMILES, hydrogens last, ±0.004 eV)

## C=Cc1noc(/N=N/c2cc(C#N)nnn2)n1

conformer: shape | ΔE (eV)
1: C1-C2-C3-N4 180°; O5-C6-N7-N8 4°; N7-N8-C9-C10 -143° | 0.000
2: C1-C2-C3-N4 179°; O5-C6-N7-N8 174°; N7-N8-C9-C10 143° | 0.008

## C=Cc1nonc1C[C@H](C[C@@H]1NCCC[C@@H]1O)C(=O)OC

1: C1-C2-C3-N4 12°; N6-C7-C8-C9 -83°; C7-C8-C9-C10 -64°; C8-C9-C10-C11 -175°; C9-C10-C11-N12 -60°; C10 on C11 equatorial; O17 on C16 axial; hydrogen bond O17-H···N12 2.27 Å | 0.000
2: C1-C2-C3-N4 -3°; N6-C7-C8-C9 -14°; C7-C8-C9-C10 -73°; C8-C9-C10-C11 147°; C9-C10-C11-N12 -81°; C10 on C11 equatorial; O17 on C16 axial; hydrogen bond O17-H···N12 2.23 Å | 0.015
3: C1-C2-C3-N4 8°; N6-C7-C8-C9 -102°; C7-C8-C9-C10 -180°; C8-C9-C10-C11 154°; C9-C10-C11-N12 179°; C10 on C11 equatorial; O17 on C16 axial | 0.117
4: C1-C2-C3-N4 15°; N6-C7-C8-C9 -59°; C7-C8-C9-C10 -80°; C8-C9-C10-C11 63°; C9-C10-C11-N12 180°; C10 on C11 equatorial; O17 on C16 axial; hydrogen bond O17-H···N12 2.25 Å | 0.124
5: C1-C2-C3-N4 2°; N6-C7-C8-C9 88°; C7-C8-C9-C10 64°; C8-C9-C10-C11 173°; C9-C10-C11-N12 -63°; C10 on C11 equatorial; O17 on C16 axial | 0.167

## C=Cc1nonc1OC[C@]1(S(N)(=O)=O)C[C@@H](C=C)CCCC[C@H]1C

1: C1-C2-C3-N4 -175°; N6-C7-O8-C9 7°; C7-O8-C9-C10 167°; O8-C9-C10-S11 66°; C9-C10-S11-N12 -78° | 0.000
2: C1-C2-C3-N4 179°; N6-C7-O8-C9 4°; C7-O8-C9-C10 170°; O8-C9-C10-S11 52°; C9-C10-S11-N12 37° | 0.051
3: C1-C2-C3-N4 -176°; N6-C7-O8-C9 5°; C7-O8-C9-C10 173°; O8-C9-C10-S11 61°; C9-C10-S11-N12 -79° | 0.057
4: C1-C2-C3-N4 8°; N6-C7-O8-C9 7°; C7-O8-C9-C10 166°; O8-C9-C10-S11 65°; C9-C10-S11-N12 -79° | 0.092
5: C1-C2-C3-N4 0°; N6-C7-O8-C9 0°; C7-O8-C9-C10 -109°; O8-C9-C10-S11 71°; C9-C10-S11-N12 48°; hydrogen bond N12-H···N6 2.15 Å | 0.138

## C=Cc1nonc1OC[C@]1(S(N)(=O)=O)C[C@@H](C=C)CCCC[C@@H]1C

1: C1-C2-C3-N4 -165°; N6-C7-O8-C9 1°; C7-O8-C9-C10 -179°; O8-C9-C10-S11 64°; C9-C10-S11-N12 -74° | 0.000
2: C1-C2-C3-N4 -5°; N6-C7-O8-C9 1°; C7-O8-C9-C10 167°; O8-C9-C10-S11 63°; C9-C10-S11-N12 168° | 0.065
3: C1-C2-C3-N4 6°; N6-C7-O8-C9 0°; C7-O8-C9-C10 -177°; O8-C9-C10-S11 -180°; C9-C10-S11-N12 -70° | 0.092
4: C1-C2-C3-N4 -5°; N6-C7-O8-C9 1°; C7-O8-C9-C10 178°; O8-C9-C10-S11 67°; C9-C10-S11-N12 55° | 0.111
5: C1-C2-C3-N4 -154°; N6-C7-O8-C9 17°; C7-O8-C9-C10 -153°; O8-C9-C10-S11 -55°; C9-C10-S11-N12 79° | 0.124

## C=Cc1nonc1S(=O)(=O)c1ncccc1NC

1: C1-C2-C3-N4 5°; N6-C7-S8-O9 -22°; C7-S8-C11-N12 51°; C15-C16-N17-C18 -8°; hydrogen bond N17-H···O9 1.94 Å | 0.000
2: C1-C2-C3-N4 -1°; N6-C7-S8-O9 -21°; C7-S8-C11-N12 53°; C15-C16-N17-C18 -8°; hydrogen bond N17-H···O9 1.94 Å | 0.000
3: C1-C2-C3-N4 0°; N6-C7-S8-O9 -16°; C7-S8-C11-N12 90°; C15-C16-N17-C18 5°; hydrogen bond N17-H···O9 1.95 Å | 0.024
4: C1-C2-C3-N4 -18°; N6-C7-S8-O9 0°; C7-S8-C11-N12 -37°; C15-C16-N17-C18 7°; hydrogen bond N17-H···O10 1.99 Å | 0.090

## C=Cc1nsc(N[C@H](O[C@@H](C)B(O)O)c2c[nH]c(C(F)(F)F)n2)n1

1: C1-C2-C3-N4 174°; S5-C6-N7-C8 167°; C6-N7-C8-O9 -63°; N7-C8-O9-C10 165°; C8-O9-C10-C11 171°; hydrogen bond O13-H···N24 1.89 Å | 0.000
2: C1-C2-C3-N4 -180°; S5-C6-N7-C8 25°; C6-N7-C8-O9 -67°; N7-C8-O9-C10 138°; C8-O9-C10-C11 70°; hydrogen bond O14-H···O9 2.17 Å | 0.221
3: C1-C2-C3-N4 -2°; S5-C6-N7-C8 -151°; C6-N7-C8-O9 -121°; N7-C8-O9-C10 68°; C8-O9-C10-C11 161°; hydrogen bond O13-H···N24 2.19 Å | 0.295
4: C1-C2-C3-N4 168°; S5-C6-N7-C8 154°; C6-N7-C8-O9 -66°; N7-C8-O9-C10 150°; C8-O9-C10-C11 166° | 0.457
5: C1-C2-C3-N4 -180°; S5-C6-N7-C8 -10°; C6-N7-C8-O9 -61°; N7-C8-O9-C10 -42°; C8-O9-C10-C11 -180°; hydrogen bond N7-H···O14 2.24 Å | 0.567